## Bond dissociation enthalpies, calculated (gas phase, 298.15 K, some bonds left out, ±0.6 kcal/mol)

### O=[N+]([O-])c1cc(Br)[nH]n1

bond  radicals formed                     bond dissociation enthalpy (kcal/mol)
C-N   O=[N+][O-] + Brc1c[c]n[nH]1         72.9
C-Br  O=[N+]([O-])c1c[c][nH]n1 + [Br]     85.5
N-H   O=[N+]([O-])C1=N[N]C(Br)=C1 + [H]   107.7
C-H   O=[N+]([O-])c1[c]c(Br)[nH]n1 + [H]  124.0

### CC(=O)C(N)C(CSc1ncc[nH]1)c1conn1

bond  radicals formed                             bond dissociation enthalpy (kcal/mol)
C-S   [CH2]C(c1conn1)C(N)C(C)=O + [S]c1ncc[nH]1   68.9
C-C   CC(=O)C(N)[CH]c1conn1 + [CH2]Sc1ncc[nH]1    77.5
C-C   C[C]=O + N[CH]C(CSc1ncc[nH]1)c1conn1        78.8
C-H   CC(=O)[C](N)C(CSc1ncc[nH]1)c1conn1 + [H]    80.0
C-N   CC(=O)[CH]C(CSc1ncc[nH]1)c1conn1 + [NH2]    80.4
C-C   [CH3] + NC([C]=O)C(CSc1ncc[nH]1)c1conn1     86.2
N-H   CC(=O)C(N)C(CSC1=NC=C[N]1)c1conn1 + [H]     88.1
C-H   CC(=O)C(N)[C](CSc1ncc[nH]1)c1conn1 + [H]    88.9
C-S   CC(=O)C(N)C(C[S])c1conn1 + [c]1ncc[nH]1     94.9
C-H   CC(=O)C(N)C([CH]Sc1ncc[nH]1)c1conn1 + [H]   95.5
C-H   [CH2]C(=O)C(N)C(CSc1ncc[nH]1)c1conn1 + [H]  96.1
N-H   CC(=O)C([NH])C(CSc1ncc[nH]1)c1conn1 + [H]   100.7
C-C   CC(=O)C(N)[CH]CSc1ncc[nH]1 + [c]1conn1      113.4
C-H   CC(=O)C(N)C(CSc1n[c]c[nH]1)c1conn1 + [H]    117.8
C-H   CC(=O)C(N)C(CSc1nc[c][nH]1)c1conn1 + [H]    120.4

### COC(=O)c1cccnc1N=[N+]=[N-]

bond  radicals formed                       bond dissociation enthalpy (kcal/mol)
C-N   COC(=O)c1[c]nccc1 + [N]=[N+]=[N-]     85.0
C-O   [CH3] + [N-]=[N+]=Nc1ncccc1C([O])=O   86.5
C-O   C[O] + [N-]=[N+]=Nc1ncccc1[C]=O       98.6
C-H   [CH2]OC(=O)c1cccnc1N=[N+]=[N-] + [H]  99.5
C-C   CO[C]=O + [N-]=[N+]=Nc1[c]cccn1       105.1
C-H   COC(=O)c1cc[c]nc1N=[N+]=[N-] + [H]    108.3
C-H   COC(=O)c1[c]ccnc1N=[N+]=[N-] + [H]    114.0
C-H   COC(=O)c1c[c]cnc1N=[N+]=[N-] + [H]    114.9

### FC(F)(F)c1ccc(-c2ccncc2)s1

bond  radicals formed                     bond dissociation enthalpy (kcal/mol)
C-H   FC(F)(F)c1ccc(-c2c[c]ncc2)s1 + [H]  107.7
C-C   F[C](F)F + [c]1ccc(-c2ccncc2)s1     112.9
C-H   FC(F)(F)c1ccc(-c2[c]cncc2)s1 + [H]  113.3
C-F   [F] + F[C](F)c1ccc(-c2ccncc2)s1     114.9
C-H   FC(F)(F)c1c[c]c(-c2ccncc2)s1 + [H]  115.9
C-H   FC(F)(F)c1[c]cc(-c2ccncc2)s1 + [H]  117.1
C-C   FC(F)(F)c1cc[c]s1 + [c]1ccncc1      122.7

### CC(=O)NC1CC(=O)N(C2CC2)C1

bond  radicals formed                      bond dissociation enthalpy (kcal/mol)
C-C   [CH3] + O=[C]NC1CC(=O)N(C2CC2)C1     88.8
C-H   CC(=O)NC1[CH]N(C2CC2)C(=O)C1 + [H]   93.5
C-H   CC(=O)N[C]1CC(=O)N(C2CC2)C1 + [H]    93.8
C-N   CC([NH])=O + O=C1C[CH]CN1C1CC1       95.1
C-H   CC(=O)NC1[CH]C(=O)N(C2CC2)C1 + [H]   96.8
C-N   C[C]=O + [NH]C1CC(=O)N(C2CC2)C1      96.9
C-H   [CH2]C(=O)NC1CC(=O)N(C2CC2)C1 + [H]  99.0
C-H   CC(=O)NC1CC(=O)N([C]2CC2)C1 + [H]    101.5
C-N   CC(=O)NC1C[N]C(=O)C1 + [CH]1CC1      103.8
N-H   CC(=O)[N]C1CC(=O)N(C2CC2)C1 + [H]    107.9
C-H   CC(=O)NC1CC(=O)N(C2[CH]C2)C1 + [H]   109.4

### CC(C)CC(C=O)N=O

bond  radicals formed            bond dissociation enthalpy (kcal/mol)
C-N   CC(C)C[CH]C=O + [N]=O      27.1
C-C   CC(C)C[CH]N=O + [CH]=O     50.0
C-C   [CH2]C(C)C + O=C[CH]N=O    55.4
C-H   CC(C)C[C](C=O)N=O + [H]    62.3
C-C   [CH3] + C[CH]CC(C=O)N=O    88.1
C-H   CC(C)CC([C]=O)N=O + [H]    89.8
C-H   C[C](C)CC(C=O)N=O + [H]    97.1
C-H   CC(C)[CH]C(C=O)N=O + [H]   99.3
C-H   [CH2]C(C)CC(C=O)N=O + [H]  102.0

### Fc1ccc(C2CN2C2CC2)cc1

bond  radicals formed                 bond dissociation enthalpy (kcal/mol)
C-N   Fc1ccc(C2C[N]2)cc1 + [CH]1CC1   89.9
C-H   Fc1ccc([C]2CN2C2CC2)cc1 + [H]   96.9
C-H   Fc1ccc(C2CN2[C]2CC2)cc1 + [H]   102.4
C-H   Fc1ccc(C2[CH]N2C2CC2)cc1 + [H]  105.0
C-H   Fc1ccc(C2CN2C2[CH]C2)cc1 + [H]  109.1
C-C   Fc1cc[c]cc1 + [CH]1CN1C1CC1     111.3
C-H   Fc1c[c]c(C2CN2C2CC2)cc1 + [H]   113.0
C-H   Fc1[c]cc(C2CN2C2CC2)cc1 + [H]   114.9
C-F   [F] + [c]1ccc(C2CN2C2CC2)cc1    126.7

### COC(=O)c1ccncc1[N+](=O)[O-]

bond  radicals formed                        bond dissociation enthalpy (kcal/mol)
C-N   COC(=O)c1[c]cncc1 + O=[N+][O-]         66.8
C-O   [CH3] + [O]C(=O)c1ccncc1[N+](=O)[O-]   91.1
C-H   [CH2]OC(=O)c1ccncc1[N+](=O)[O-] + [H]  100.3
C-C   CO[C]=O + O=[N+]([O-])c1[c]ccnc1       103.0
C-H   COC(=O)c1c[c]ncc1[N+](=O)[O-] + [H]    108.7
C-H   COC(=O)c1ccn[c]c1[N+](=O)[O-] + [H]    109.5
C-H   COC(=O)c1[c]cncc1[N+](=O)[O-] + [H]    115.3